**Effects of one substituent, calculated (gas phase, 298.15 K, from a machine-learned potential, ±0.4 kcal/mol)**

Bond dissociation enthalpy:

substituent: molecule | product | bond dissociation enthalpy (kcal/mol)
- acetyl: C=CCNC(=O)NCC(C)=O | C=CCNC(=O)N[CH]C(C)=O + [H] | 79.8
- phenyl: C=CCNC(=O)NCc1ccccc1 | C=CCNC(=O)N[CH]c1ccccc1 + [H] | 82.5
- H: C=CCNC(=O)NC | [CH2]NC(=O)NCC=C + [H] | 94.5
- benzyl: C=CCNC(=O)NCCc1ccccc1 | C=CCNC(=O)N[CH]Cc1ccccc1 + [H] | 94.6
- hydroxy: C=CCNC(=O)NCO | C=CCNC(=O)N[CH]O + [H] | 95.2

substituent: molecule | product | bond dissociation enthalpy (kcal/mol)
- mercapto: CS(=O)(=O)CSCS | CS(=O)(=O)C[S] + [CH2]S | 70.8
- chloro: CS(=O)(=O)CSCCl | CS(=O)(=O)C[S] + [CH2]Cl | 73.9
- H: CSCS(C)(=O)=O | [CH3] + CS(=O)(=O)C[S] | 76.6
- aminomethyl: CS(=O)(=O)CSCCN | CS(=O)(=O)C[S] + [CH2]CN | 78.7
- methylsulfonyl: CS(=O)(=O)CSCS(C)(=O)=O | [CH2]S(C)(=O)=O + CS(=O)(=O)C[S] | 79.0

Imine formation with methylamine with CN:

substituent: molecule | product | reaction enthalpy (kcal/mol)
- H: O=CCO | CN=CCO + O | -5.8
- vinyl: C=CC(=O)CO | C=CC(CO)=NC + O | -1.7
- methyl: CC(=O)CO | CN=C(C)CO + O | -1.6
- fluoromethyl: O=C(CO)CF | CN=C(CO)CF + O | -1.5
- hydroxymethyl: O=C(CO)CO | CN=C(CO)CO + O | 1.8